**Effects of one substituent, calculated (gas phase, 298.15 K, from a machine-learned potential, ±0.5 kcal/mol)**

Bond dissociation enthalpy

| substituent | molecule | product | bond dissociation enthalpy (kcal/mol) |
| --- | --- | --- | --- |
| acetyl | C#CCC(CC=O)C(C)=O | C#CC[CH]C(C)=O + [CH2]C=O | 76.6 |
| hydroxy | C#CCC(O)CC=O | C#CC[CH]O + [CH2]C=O | 82.2 |
| cyclopropyl | C#CCC(CC=O)C1CC1 | C#CC[CH]C1CC1 + [CH2]C=O | 82.5 |
| trifluoromethoxy | C#CCC(CC=O)OC(F)(F)F | C#CC[CH]OC(F)(F)F + [CH2]C=O | 82.8 |
| methyl | C#CCC(C)CC=O | C#CC[CH]C + [CH2]C=O | 83.1 |
| H | C#CCCCC=O | C#CC[CH2] + [CH2]C=O | 84.3 |
| cyanomethyl | C#CCC(CC#N)CC=O | C#CC[CH]CC#N + [CH2]C=O | 85.1 |
| difluoromethyl | C#CCC(CC=O)C(F)F | C#CC[CH]C(F)F + [CH2]C=O | 85.1 |

| substituent | molecule | product | bond dissociation enthalpy (kcal/mol) |
| --- | --- | --- | --- |
| tert-butyl | CC(=O)Nc1ccc(C(C)(C)C)s1 | CC(=O)Nc1c[c]c(C(C)(C)C)s1 + [H] | 114.6 |
| acetyl | CC(=O)Nc1ccc(C(C)=O)s1 | CC(=O)Nc1c[c]c(C(C)=O)s1 + [H] | 115.0 |
| aminomethyl | CC(=O)Nc1ccc(CN)s1 | CC(=O)Nc1c[c]c(CN)s1 + [H] | 115.2 |
| hydroxymethyl | CC(=O)Nc1ccc(CO)s1 | CC(=O)Nc1c[c]c(CO)s1 + [H] | 115.3 |
| H | CC(=O)Nc1cccs1 | CC(=O)Nc1c[c]cs1 + [H] | 115.3 |
| cyclopropyl | CC(=O)Nc1ccc(C2CC2)s1 | CC(=O)Nc1c[c]c(C2CC2)s1 + [H] | 115.3 |
| benzyl | CC(=O)Nc1ccc(Cc2ccccc2)s1 | CC(=O)Nc1c[c]c(Cc2ccccc2)s1 + [H] | 115.3 |
| vinyl | C=Cc1ccc(NC(C)=O)s1 | C=Cc1[c]cc(NC(C)=O)s1 + [H] | 115.5 |
| dimethylamino | CC(=O)Nc1ccc(N(C)C)s1 | CC(=O)Nc1c[c]c(N(C)C)s1 + [H] | 115.5 |
| formyl | CC(=O)Nc1ccc(C=O)s1 | CC(=O)Nc1c[c]c(C=O)s1 + [H] | 115.9 |
| amino | CC(=O)Nc1ccc(N)s1 | CC(=O)Nc1c[c]c(N)s1 + [H] | 115.9 |
| methoxy | COc1ccc(NC(C)=O)s1 | COc1[c]cc(NC(C)=O)s1 + [H] | 116.2 |
| hydroxy | CC(=O)Nc1ccc(O)s1 | CC(=O)Nc1c[c]c(O)s1 + [H] | 116.3 |
| ethynyl | C#Cc1ccc(NC(C)=O)s1 | C#Cc1[c]cc(NC(C)=O)s1 + [H] | 116.3 |
| bromo | CC(=O)Nc1ccc(Br)s1 | CC(=O)Nc1c[c]c(Br)s1 + [H] | 116.7 |
| methoxycarbonyl | COC(=O)c1ccc(NC(C)=O)s1 | COC(=O)c1[c]cc(NC(C)=O)s1 + [H] | 116.8 |
| trifluoromethyl | CC(=O)Nc1ccc(C(F)(F)F)s1 | CC(=O)Nc1c[c]c(C(F)(F)F)s1 + [H] | 116.8 |
| methylsulfonyl | CC(=O)Nc1ccc(S(C)(=O)=O)s1 | CC(=O)Nc1c[c]c(S(C)(=O)=O)s1 + [H] | 117.2 |
| fluoro | CC(=O)Nc1ccc(F)s1 | CC(=O)Nc1c[c]c(F)s1 + [H] | 117.7 |
| nitro | CC(=O)Nc1ccc([N+](=O)[O-])s1 | CC(=O)Nc1c[c]c([N+](=O)[O-])s1 + [H] | 118.3 |

Loss of hydrogen bromide

| substituent | molecule | product | reaction enthalpy (kcal/mol) |
| --- | --- | --- | --- |
| formyl | O=CC(Br)Cc1ccc(C(F)(F)F)cc1 | O=CC=Cc1ccc(C(F)(F)F)cc1 + Br | 10.4 |
| 2-thienyl | FC(F)(F)c1ccc(CC(Br)c2cccs2)cc1 | FC(F)(F)c1ccc(C=Cc2cccs2)cc1 + Br | 10.9 |
| nitro | O=[N+]([O-])C(Br)Cc1ccc(C(F)(F)F)cc1 | O=[N+]([O-])C=Cc1ccc(C(F)(F)F)cc1 + Br | 11.6 |
| mercapto | FC(F)(F)c1ccc(CC(S)Br)cc1 | FC(F)(F)c1ccc(C=CS)cc1 + Br | 12.2 |
| bromo | FC(F)(F)c1ccc(CC(Br)Br)cc1 | FC(F)(F)c1ccc(C=CBr)cc1 + Br | 13.3 |
| carbamoyl | NC(=O)C(Br)Cc1ccc(C(F)(F)F)cc1 | NC(=O)C=Cc1ccc(C(F)(F)F)cc1 + Br | 13.5 |
| H | FC(F)(F)c1ccc(CCBr)cc1 | C=Cc1ccc(C(F)(F)F)cc1 + Br | 14.9 |
| acetoxy | CC(=O)OC(Br)Cc1ccc(C(F)(F)F)cc1 | CC(=O)OC=Cc1ccc(C(F)(F)F)cc1 + Br | 15.1 |